## Enthalpies of isomers (calculated, isolated molecules, 298.15 K)

### C11H10O (±0.5 kcal/mol)

isomer: enthalpy above the lowest of these (kcal/mol)
- Cc1cccc2c(O)cccc12: 0.0
- Cc1c(O)ccc2ccccc12: 0.7
- c1ccc2c3c(oc2c1)CCC3: 18.5

### C2H6N2 (±0.14 kcal/mol)

- C/C=N/N: 0.0
- C/C=N\N: 0.3

### C8H15BO3 (±0.2 kcal/mol)

- C=CO[C@@H](/C=C/B(O)O)C(C)C: 0.0
- C=CO[C@@H](/C=C\B(O)O)C(C)C: 1.5

### C9H17NOS (±0.2 kcal/mol)

- C=C[C@@H](OC/C=C/N(C)C)SC: 0.0
- C=C[C@@H](OC/C=C\N(C)C)SC: 3.8

### C9H14O2S (±0.2 kcal/mol)

- C=CO[C@@H](/C=C/C(=C)C)[S@](C)=O: 0.0
- C=CO[C@@H](/C=C/C(=C)C)[S@@](C)=O: 0.6
- C=CO[C@@H](/C=C\C(=C)C)[S@](C)=O: 3.7
- C=CO[C@@H](/C=C\C(=C)C)[S@@](C)=O: 4.1

### C12H20ClN7O2S (±0.3 kcal/mol)

- N[C@@]1(Cl)NC[C@@H](Oc2[nH]nnc2NC(=O)NC2CCCC2)CS1: 0.0
- N[C@@]1(Cl)NC[C@H](Oc2[nH]nnc2NC(=O)NC2CCCC2)CS1: 7.9

### C4H7NS (±0.16 kcal/mol)

- N/C=C\C=C/S: 0.0
- N/C=C/C=C/S: 0.2
- N/C=C\C=C\S: 0.7

### C10H12O (±0.2 kcal/mol)

- C/C(O)=C/Cc1ccccc1: 0.0
- C/C(O)=C\Cc1ccccc1: 1.4